Conformers, calculated (gas phase, atoms numbered as in the SMILES, hydrogens last, from a machine-learned potential, ±0.1 kcal/mol)

**NNCc1ccc(C(=O)OCC(=O)c2nnco2)nn1**

conformer	shape	ΔE (kcal/mol)
1	H21-N1-N2-C3 155°; N1-N2-C3-C4 61°; N2-C3-C4-C5 -161°; C6-C7-C8-O9 -5°; C7-C8-O10-C11 -177°	0.00
2	H21-N1-N2-C3 87°; N1-N2-C3-C4 -74°; N2-C3-C4-C5 -40°; C6-C7-C8-O9 -4°; C7-C8-O10-C11 -176°	0.77
3	H21-N1-N2-C3 87°; N1-N2-C3-C4 -62°; N2-C3-C4-C5 163°; C6-C7-C8-O9 2°; C7-C8-O10-C11 -171°	2.00
4	H21-N1-N2-C3 -85°; N1-N2-C3-C4 75°; N2-C3-C4-C5 40°; C6-C7-C8-O9 170°; C7-C8-O10-C11 176°	2.39
5	H21-N1-N2-C3 -88°; N1-N2-C3-C4 -79°; N2-C3-C4-C5 75°; C6-C7-C8-O9 -5°; C7-C8-O10-C11 -178°	2.97

**NNCc1ccc2c(Br)nnnc2c1**

conformer	shape	ΔE (kcal/mol)
1	H15-N1-N2-C3 -84°; N1-N2-C3-C4 73°; N2-C3-C4-C5 51°	0.00
2	H15-N1-N2-C3 -87°; N1-N2-C3-C4 -71°; N2-C3-C4-C5 -44°	0.78
3	H15-N1-N2-C3 85°; N1-N2-C3-C4 177°; N2-C3-C4-C5 56°	0.78
4	H15-N1-N2-C3 -87°; N1-N2-C3-C4 62°; N2-C3-C4-C5 85°	1.07
5	H15-N1-N2-C3 36°; N1-N2-C3-C4 -56°; N2-C3-C4-C5 100°	1.80

**NNCc1ccc2ccccc2c1**

conformer	shape	ΔE (kcal/mol)
1	H14-N1-N2-C3 -83°; N1-N2-C3-C4 70°; N2-C3-C4-C5 53°	0.00
2	H14-N1-N2-C3 -33°; N1-N2-C3-C4 57°; N2-C3-C4-C5 74°	0.22
3	H14-N1-N2-C3 -32°; N1-N2-C3-C4 -74°; N2-C3-C4-C5 154°	0.44
4	H14-N1-N2-C3 82°; N1-N2-C3-C4 -60°; N2-C3-C4-C5 89°	0.98
5	H14-N1-N2-C3 -86°; N1-N2-C3-C4 -173°; N2-C3-C4-C5 117°	1.46